## Calculated reaction thermochemistry (gas phase, 298.15 K, ±2 to 5 kJ/mol)

reaction	type	reaction enthalpy (kJ/mol)
COC1CCC(c2ccc(Cl)cc2)C1=O + ClCl -> COC1CCC(c2ccc(Cl)cc2Cl)C1=O + Cl	chlorination of the aromatic ring	-120.2
COC1CCC(c2ccc(Cl)cc2)C1=O + O[N+](=O)[O-] -> COC1CCC(c2ccc(Cl)cc2[N+](=O)[O-])C1=O + O	nitration of the aromatic ring with nitric acid	-112.8
COC1CCC(c2ccc(Cl)cc2)C1=O + O -> COC1CCC(c2ccc(Cl)cc2)C1(O)O	hydration of the carbonyl group	-34.0
COC1CCC(c2ccc(Cl)cc2)C1=O + ClCl -> COC1CC(Cl)C(c2ccc(Cl)cc2)C1=O + Cl	chlorination of a saturated carbon	-126.7
COC1CCC(c2ccc(Cl)cc2)C1=O + NO -> COC1CCC(c2ccc(Cl)cc2)C1=NO + O	oxime formation	-53.9
COC1CCC(c2ccc(Cl)cc2)C1=O + O[N+](=O)[O-] -> COC1CCC(c2ccc(Cl)c([N+](=O)[O-])c2)C1=O + O	nitration of the aromatic ring with nitric acid	-98.5
COC1CCC(c2ccc(Cl)cc2)C1=O + C#N -> COC1CCC(c2ccc(Cl)cc2)C1(O)C#N	addition of hydrogen cyanide to the carbonyl group	-56.3
COC1CCC(c2ccc(Cl)cc2)C1=O + ClCl -> O=C1C(OCCl)CCC1c1ccc(Cl)cc1 + Cl	chlorination of a saturated carbon	-132.5
CC(CN)c1ccc([N+](=O)[O-])cc1 + 3 [H][H] -> CC(CN)c1ccc(N)cc1 + 2 O	reduction of the nitro group with hydrogen	-453.9
CC(CN)c1ccc([N+](=O)[O-])cc1 + ClCl -> CC(CN)c1ccc([N+](=O)[O-])c(Cl)c1 + Cl	chlorination of the aromatic ring	-93.3
CC(CN)c1ccc([N+](=O)[O-])cc1 + ClCl -> CC(c1ccc([N+](=O)[O-])cc1)C(N)Cl + Cl	chlorination of a saturated carbon	-147.9
CC(CN)c1ccc([N+](=O)[O-])cc1 + O[N+](=O)[O-] -> CC(CN)c1ccc([N+](=O)[O-])c([N+](=O)[O-])c1 + O	nitration of the aromatic ring with nitric acid	-82.2
CC(CN)c1ccc([N+](=O)[O-])cc1 + ClCl -> CC(Cl)(CN)c1ccc([N+](=O)[O-])cc1 + Cl	chlorination of a saturated carbon	-127.3
CC(CN)c1ccc([N+](=O)[O-])cc1 + O[N+](=O)[O-] -> CC(CN)c1ccc([N+](=O)[O-])cc1[N+](=O)[O-] + O	nitration of the aromatic ring with nitric acid	-102.7
CC(CN)c1ccc([N+](=O)[O-])cc1 + C -> CCCN + Cc1ccc([N+](=O)[O-])cc1	exchange of groups with methane	19.4
CC(CN)c1ccc([N+](=O)[O-])cc1 + ClCl -> CC(CN)c1ccc([N+](=O)[O-])cc1Cl + Cl	chlorination of the aromatic ring	-115.8
NC(OCC(=O)OC1Cc2ccccc21)c1nn[nH]n1 + O[N+](=O)[O-] -> NC(OCC(=O)OC1Cc2c1cccc2[N+](=O)[O-])c1nn[nH]n1 + O	nitration of the aromatic ring with nitric acid	-127.7
NC(OCC(=O)OC1Cc2ccccc21)c1nn[nH]n1 + ClCl -> NC(OCC(=O)OC1Cc2ccc(Cl)cc21)c1nn[nH]n1 + Cl	chlorination of the aromatic ring	-121.8
NC(OCC(=O)OC1Cc2ccccc21)c1nn[nH]n1 + O -> NC(OCC(=O)O)c1nn[nH]n1 + OC1Cc2ccccc21	hydrolysis of the C(=O)-O bond	22.0
NC(OCC(=O)OC1Cc2ccccc21)c1nn[nH]n1 + ClCl -> NC(OCC(=O)OC1c2ccccc2C1Cl)c1nn[nH]n1 + Cl	chlorination of a saturated carbon	-114.2
NC(OCC(=O)OC1Cc2ccccc21)c1nn[nH]n1 + ClCl -> NC(Cl)(OCC(=O)OC1Cc2ccccc21)c1nn[nH]n1 + Cl	chlorination of a saturated carbon	-126.8
NC(OCC(=O)OC1Cc2ccccc21)c1nn[nH]n1 + ClCl -> NC(OCC(=O)OC1Cc2c(Cl)cccc21)c1nn[nH]n1 + Cl	chlorination of the aromatic ring	-119.0
NC(OCC(=O)OC1Cc2ccccc21)c1nn[nH]n1 + O[N+](=O)[O-] -> NC(OCC(=O)OC1Cc2ccc([N+](=O)[O-])cc21)c1nn[nH]n1 + O	nitration of the aromatic ring with nitric acid	-130.5
C#CCOC(=N)CC=C + [H][H] -> C=CCOC(=N)CC=C	hydrogenation of the C#C bond to C=C	-178.0
C#CCOC(=N)CC=C + O -> C#CCOC(=N)CCCO	addition of water to the C=C bond	-38.2
C#CCOC(=N)CC=C + O -> C#CCOC(=N)CC(C)O	addition of water to the C=C bond	-56.1
C#CCOC(=N)CC=C + Br -> C#CCOC(=N)CCCBr	addition of hydrogen bromide to the C=C bond	-74.3
C#CCOC(=N)CC=C + [H][H] -> C#CCOC(=N)CCC	hydrogenation of the C=C bond	-126.5
C#CCOC(=N)CC=C + Cl -> C#CCOC(=N)CCCCl	addition of hydrogen chloride to the C=C bond	-60.9
C#CCOC(=N)CC=C + [H][H] -> C#CCOC(N)CC=C	hydrogenation of the C=N bond	-52.9
C#CCOC(=N)CC=C + C -> C#CC + C=CCC(=N)OC	exchange of groups with methane	2.9
C=CC(NC=CCC(C)=O)B(O)O + Br -> C=CC(NC(Br)CCC(C)=O)B(O)O	addition of hydrogen bromide to the C=C bond	-80.4
C=CC(NC=CCC(C)=O)B(O)O + C#N -> C=CC(NC=CCC(C)(O)C#N)B(O)O	addition of hydrogen cyanide to the carbonyl group	-40.5
C=CC(NC=CCC(C)=O)B(O)O + BrBr -> C=CC(NC(Br)C(Br)CC(C)=O)B(O)O	addition of bromine to the C=C bond	-115.2
C=CC(NC=CCC(C)=O)B(O)O + C -> C=C + CC(=O)CC=CNC(C)B(O)O	exchange of groups with methane	18.8
C=CC(NC=CCC(C)=O)B(O)O + [H][H] -> CCC(NC=CCC(C)=O)B(O)O	hydrogenation of the C=C bond	-128.0
C=CC(NC=CCC(C)=O)B(O)O + C=CC=C -> CC(=O)CC=CNC(B(O)O)C1CC=CCC1	Diels-Alder reaction with 1,3-butadiene	-172.4
C=CC(NC=CCC(C)=O)B(O)O + O -> CC(=O)CC=CNC(CCO)B(O)O	addition of water to the C=C bond	-40.4
C=CC(NC=CCC(C)=O)B(O)O + Br -> CC(=O)CC=CNC(CCBr)B(O)O	addition of hydrogen bromide to the C=C bond	-62.7
N=C(CN)CCC(=O)O + C -> CCN + N=CCCC(=O)O	exchange of groups with methane	40.7
N=C(CN)CCC(=O)O + CO -> COC(=O)CCC(=N)CN + O	esterification with methanol	-14.3
N=C(CN)CCC(=O)O + [H][H] -> NCC(N)CCC(=O)O	hydrogenation of the C=N bond	-78.3
N=C(CN)CCC(=O)O + ClCl -> N=C(CN)CC(Cl)C(=O)O + Cl	chlorination of a saturated carbon	-107.1
N=C(CN)CCC(=O)O + C -> CC(=N)CCC(=O)O + CN	exchange of groups with methane	24.8
N=C(CN)CCC(=O)O -> CCC(=N)CN + O=C=O	loss of carbon dioxide	-18.3
N=C(CN)CCC(=O)O + ClCl -> N=C(CN)C(Cl)CC(=O)O + Cl	chlorination of a saturated carbon	-116.3